**Reaction thermochemistry, calculated (gas phase, 298.15 K, ±3 kJ/mol)**

| reaction | reaction enthalpy (kJ/mol) |
| --- | --- |
| C#CCCC[N+](C)(C)[O-] + hydrogen, [H][H] ⇌ C=CCCC[N+](C)(C)[O-] | -165 |
| C#CCCC[N+](C)(C)[O-] + chlorine, ClCl ⇌ C#CCC(Cl)C[N+](C)(C)[O-] + hydrogen chloride, Cl | -122 |
| C#CCCC[N+](C)(C)[O-] + chlorine, ClCl ⇌ C#CCCC[N+](C)([O-])CCl + hydrogen chloride, Cl | -119 |
| C#CCCC[N+](C)(C)[O-] + methane, C ⇌ propyne, C#CC + CCC[N+](C)(C)[O-] | 11 |
| C#CCCC[N+](C)(C)[O-] + methane, C ⇌ acetylene, C#C + CCCC[N+](C)(C)[O-] | 32 |